# Geometry, calculated (gas phase, Å, at the energy minimum)

13
C3H4F4S2
F -0.310 0.998 -2.942
H 0.053 -1.253 -1.722
C -0.985 0.580 -1.869
C -0.194 -0.422 -1.064
S 0.829 1.112 1.314
H 1.841 -0.827 2.286
H 0.854 0.127 3.447
C 0.916 -0.279 2.438
F -2.121 0.018 -2.305
S 1.373 0.230 -0.438
F -0.136 -1.155 2.251
F -1.319 1.656 -1.158
H -0.801 -0.785 -0.240

Structure: FCSSCC(F)(F)F